A distorted molecule, computed positions (Å), displacements from the relaxed shape (Å), forces (kJ/mol/Å, ±0.9) and work on the way back, half of force times distance (kJ/mol). Atoms in the order of the SMILES, hydrogens last

**CC(C)CCF**

17
positions, displacements, forces, work
C 1.370 -0.154 1.346 0.000 0.000 0.000 0.1 -1.6 1.6 0.0
C 0.117 0.212 0.562 0.000 0.000 0.000 -1.6 1.7 -1.2 0.0
C 0.323 1.531 -0.176 0.000 0.000 0.000 -0.4 1.7 1.8 0.0
C -0.250 -0.927 -0.389 0.000 0.000 0.000 1.1 9.6 -10.2 0.0
C -1.555 -0.707 -1.114 0.000 0.000 0.000 10.2 166.4 -150.5 0.0
F -1.867 -1.834 -1.865 0.000 0.000 0.000 2.3 13.4 4.5 0.0
H 1.637 0.633 2.050 0.000 0.000 0.000 -0.4 0.2 0.1 0.0
H 2.213 -0.296 0.667 0.000 0.000 0.000 0.3 0.2 -0.4 0.0
H 1.231 -1.079 1.905 0.000 0.000 0.000 0.3 0.4 -0.3 0.0
H -0.707 0.340 1.272 0.000 0.000 0.000 1.0 -0.2 0.1 0.0
H -0.585 1.878 -0.667 0.000 0.000 0.000 0.7 -0.2 0.7 0.0
H 0.644 2.311 0.513 0.000 0.000 0.000 0.0 -0.8 -0.3 0.0
H 1.096 1.421 -0.939 0.000 0.000 0.000 1.0 -0.1 -0.9 0.0
H 0.549 -1.061 -1.122 0.000 0.000 0.000 -0.2 -0.6 0.6 0.0
H -0.331 -1.858 0.173 0.000 0.000 0.000 -2.2 -2.3 1.0 0.0
H -1.505 0.218 -1.873 0.004 0.084 -0.068 -11.9 -194.7 162.0 13.7
H -2.374 -0.546 -0.410 0.000 0.000 0.000 -0.2 6.7 -8.6 0.0

Sum of the work: 13.7 kJ/mol. Energy above the relaxed shape: 15.2 kJ/mol